Conformers of O=C(Nc1cccc2ccccc12)[C@H]1CC[C@H]2CNCC[C@H]2C1, computed (gas phase, atoms numbered as in the SMILES, hydrogens last, from a machine-learned potential, ±0.1 kcal/mol)

conformer: shape, ΔE (kcal/mol)
1: O1-C2-N3-C4 0°; C2-N3-C4-C5 -11°; O1-C2-C14-C15 -64°; C2 on C14 equatorial; C18 on C17 axial; C21 on C22 equatorial; C16 on C17 equatorial; C23 on C22 axial, 0.00
2: O1-C2-N3-C4 2°; C2-N3-C4-C5 -26°; O1-C2-C14-C15 -82°; C2 on C14 equatorial; C18 on C17 axial; C21 on C22 equatorial; C16 on C17 equatorial; C23 on C22 axial, 0.19
3: O1-C2-N3-C4 -177°; C2-N3-C4-C5 -105°; O1-C2-C14-C15 -83°; C2 on C14 equatorial; C18 on C17 axial; C21 on C22 equatorial; C16 on C17 equatorial; C23 on C22 axial, 0.89
4: O1-C2-N3-C4 -3°; C2-N3-C4-C5 -2°; O1-C2-C14-C15 126°; C2 on C14 equatorial; C18 on C17 axial; C21 on C22 equatorial; C16 on C17 equatorial; C23 on C22 axial, 1.23
5: O1-C2-N3-C4 176°; C2-N3-C4-C5 -58°; O1-C2-C14-C15 -68°; C2 on C14 equatorial; C18 on C17 axial; C21 on C22 equatorial; C16 on C17 equatorial; C23 on C22 axial, 1.45